**Conformers, computed (gas phase, atoms numbered as in the SMILES, hydrogens last, machine-learned potential, ±0.4 kJ/mol)**

**N/C=C\O**

conformer	shape	ΔE (kJ/mol)
1	H5-N1-C2-C3 -120°; C2-C3-O4-H9 0°	0.00
2	H5-N1-C2-C3 -144°; C2-C3-O4-H9 170°	5.51

**N/C=C/OC(F)(F)F**

conformer	shape	ΔE (kJ/mol)
1	H9-N1-C2-C3 -16°; C2-C3-O4-C5 115°; C3-O4-C5-F6 176°	0.00
2	H9-N1-C2-C3 -141°; C2-C3-O4-C5 -4°; C3-O4-C5-F6 -178°	9.89

**N/C=C\c1ccc(N)cc1**

conformer	shape	ΔE (kJ/mol)
1	H11-N1-C2-C3 23°; C2-C3-C4-C5 -147°; C6-C7-N8-H17 -27°	0.00
2	H11-N1-C2-C3 -153°; C2-C3-C4-C5 -34°; C6-C7-N8-H17 155°	0.33

**NC/C=C/Br**

conformer	shape	ΔE (kJ/mol)
1	H6-N1-C2-C3 55°; N1-C2-C3-C4 -117°	0.00
2	H6-N1-C2-C3 -175°; N1-C2-C3-C4 -123°	0.15
3	H6-N1-C2-C3 -171°; N1-C2-C3-C4 7°	0.21
4	H6-N1-C2-C3 -60°; N1-C2-C3-C4 0°	0.85
5	H6-N1-C2-C3 62°; N1-C2-C3-C4 120°	6.49

**NC/C=C\C(F)F**

conformer	shape	ΔE (kJ/mol)
1	H8-N1-C2-C3 -69°; N1-C2-C3-C4 126°; C3-C4-C5-F6 -126°	0.00
2	H8-N1-C2-C3 -176°; N1-C2-C3-C4 7°; C3-C4-C5-F6 -83°	0.86
3	H8-N1-C2-C3 63°; N1-C2-C3-C4 122°; C3-C4-C5-F6 118°	0.91
4	H8-N1-C2-C3 68°; N1-C2-C3-C4 -111°; C3-C4-C5-F6 62°	2.49
5	H8-N1-C2-C3 57°; N1-C2-C3-C4 -100°; C3-C4-C5-F6 65°	2.88

**NC/C=C/[C@H]1CO1**

conformer	shape	ΔE (kJ/mol)
1	H8-N1-C2-C3 -58°; N1-C2-C3-C4 0°; C3-C4-C5-C6 -70°	0.00
2	H8-N1-C2-C3 -53°; N1-C2-C3-C4 118°; C3-C4-C5-C6 -69°	0.20
3	H8-N1-C2-C3 174°; N1-C2-C3-C4 -6°; C3-C4-C5-C6 -71°	0.33
4	H8-N1-C2-C3 -175°; N1-C2-C3-C4 -120°; C3-C4-C5-C6 -70°	5.72
5	H8-N1-C2-C3 -60°; N1-C2-C3-C4 0°; C3-C4-C5-C6 87°	10.08